## Computed electron affinities of radicals (gas phase, 298.15 K, ±1.9 kJ/mol)

radical              anion                 electron affinity (kJ/mol)
CSC1C[C](N)C(=O)O1   CSC1C[C-](N)C(=O)O1   127
CSC1CC([NH])C(=O)O1  CSC1CC([NH-])C(=O)O1  160
C=CC[CH]C(=O)O       C=CC[CH-]C(=O)O       176
C=CCCC([O])=O        C=CCCC(=O)[O-]        334